Conformers of C[C@@H]1[C@H]2NCS[C@@H]2CC[C@@H]1Br, computed (isolated molecules, atoms numbered as in the SMILES, hydrogens last, ±0.004 eV)

conformer: shape | ΔE (eV)
1: C1 on C2 equatorial; N4 on C3 equatorial; S6 on C7 equatorial; Br11 on C10 axial | 0.000
2: C1 on C2 equatorial; N4 on C3 equatorial; S6 on C7 equatorial; Br11 on C10 axial | 0.105
3: differs in other angles | 0.271